Computed proton affinities (isolated molecules, 298.15 K, ±0.02 eV)

**C=CCC(=NC)c1ccc(N)cc1**

ion formed: atom | proton affinity (eV)
C=CCC(=[NH+]C)c1ccc(N)cc1: N | 10.532
C=CCC(=NC)c1ccc([NH3+])cc1: N | 9.213

**CS(=O)(=O)CC(C=O)S(C)(=O)=O**

CS(=O)(=O)C(C=O)CS(C)(=O)=[OH+]: O | 8.693
CS(=O)(=O)CC(C=O)S(C)(=O)=[OH+]: O | 8.684

**CC(C)NC(=O)NB(O)O**

CC(C)NC(=[OH+])NB(O)O: O | 9.445

**C=CCC(=NC)OC**

C=CCC(=[NH+]C)OC: N | 10.104

**O=C(O)C1CCCC1Cl**

OC(=[OH+])C1CCCC1Cl: O | 8.605

**O=C(NCC1CC1)OCCl**

[OH+]=C(NCC1CC1)OCCl: O | 8.964

**CC(C)CCC(=O)OO**

CC(C)CCC(=[OH+])OO: O | 8.319

**CSc1cc(C(C)C)[nH]n1**

CSc1cc(C(C)C)[nH][nH+]1: N | 9.680
C[SH+]c1cc(C(C)C)[nH]n1: S | 8.872